## Bond dissociation enthalpies (calculated, isolated molecules, 298.15 K, ±2 kJ/mol)

### CCCNC(=O)CCN

bond: radicals formed; bond dissociation enthalpy (kJ/mol)
C-C: [CH3] (methyl radical) + [CH2]CNC(=O)CCN; 378.2
C-C: [CH2]C (ethyl radical) + [CH2]NC(=O)CCN; 342.9
C-N: [CH2]CC + [NH]C(=O)CCN; 406.2
C-N: CCC[NH] + NCC[C]=O; 409.7
C-C: CCCN[C]=O + [CH2]CN; 377.2
C-C: [CH2]C(=O)NCCC + [CH2]N; 340.0
C-N: [CH2]CC(=O)NCCC + [NH2] (amino radical); 369.4
C-H: [CH2]CCNC(=O)CCN + [H] (hydrogen atom); 424.3
C-H: C[CH]CNC(=O)CCN + [H] (hydrogen atom); 417.5
C-H: CC[CH]NC(=O)CCN + [H] (hydrogen atom); 388.3
N-H: CCC[N]C(=O)CCN + [H] (hydrogen atom); 452.7
C-H: CCCNC(=O)[CH]CN + [H] (hydrogen atom); 401.9
C-H: CCCNC(=O)C[CH]N + [H] (hydrogen atom); 386.7
N-H: CCCNC(=O)CC[NH] + [H] (hydrogen atom); 419.9

### O=C(Nc1cnc(F)cc1C=NO)C12CCNCC1COCC2

C-N: O=[C]C12CCNCC1COCC2 + [NH]c1cnc(F)cc1C=NO; 343.4
C-N: [NH]C(=O)C12CCNCC1COCC2 + ON=Cc1[c]cnc(F)c1; 473.5
C-F: O=C(Nc1cn[c]cc1C=NO)C12CCNCC1COCC2 + [F] (fluorine atom); 527.5
C-C: O=C(Nc1[c]cc(F)nc1)C12CCNCC1COCC2 + [CH]=NO; 475.1
N-O: [N]=Cc1cc(F)ncc1NC(=O)C12CCNCC1COCC2 + [OH] (hydroxyl radical); 265.3
C-C: O=[C]Nc1cnc(F)cc1C=NO + C1C[C]2CCOCC2CN1; 349.7
N-H: O=C([N]c1cnc(F)cc1C=NO)C12CCNCC1COCC2 + [H] (hydrogen atom); 418.1
C-H: O=C(Nc1[c]nc(F)cc1C=NO)C12CCNCC1COCC2 + [H] (hydrogen atom); 456.6
C-H: O=C(Nc1cnc(F)[c]c1C=NO)C12CCNCC1COCC2 + [H] (hydrogen atom); 477.6
C-H: O=C(Nc1cnc(F)cc1[C]=NO)C12CCNCC1COCC2 + [H] (hydrogen atom); 444.0
O-H: [O]N=Cc1cc(F)ncc1NC(=O)C12CCNCC1COCC2 + [H] (hydrogen atom); 363.4
C-H: O=C(Nc1cnc(F)cc1C=NO)C12[CH]CNCC1COCC2 + [H] (hydrogen atom); 412.8
C-H: O=C(Nc1cnc(F)cc1C=NO)C12C[CH]NCC1COCC2 + [H] (hydrogen atom); 403.7
N-H: O=C(Nc1cnc(F)cc1C=NO)C12CC[N]CC1COCC2 + [H] (hydrogen atom); 389.0
C-H: O=C(Nc1cnc(F)cc1C=NO)C12CCN[CH]C1COCC2 + [H] (hydrogen atom); 388.5
C-H: O=C(Nc1cnc(F)cc1C=NO)C12CCNC[C]1COCC2 + [H] (hydrogen atom); 391.9
C-H: O=C(Nc1cnc(F)cc1C=NO)C12CCNCC1[CH]OCC2 + [H] (hydrogen atom); 397.4
C-H: O=C(Nc1cnc(F)cc1C=NO)C12C[CH]OCC1CNCC2 + [H] (hydrogen atom); 405.7
C-H: O=C(Nc1cnc(F)cc1C=NO)C12[CH]COCC1CNCC2 + [H] (hydrogen atom); 421.2

### O=CCSSCc1cccs1

C-C: [CH]=O (formyl radical) + [CH2]SSCc1cccs1; 325.5
C-S: [CH2]C=O + [S]SCc1cccs1; 221.3
S-S: O=CC[S] + [S]Cc1cccs1; 288.6
C-S: O=CCS[S] + [CH2]c1cccs1; 198.3
C-C: [CH2]SSCC=O + [c]1cccs1; 435.9
C-H: O=[C]CSSCc1cccs1 + [H] (hydrogen atom); 374.3
C-H: O=C[CH]SSCc1cccs1 + [H] (hydrogen atom); 361.0
C-H: O=CCSS[CH]c1cccs1 + [H] (hydrogen atom); 352.1
C-H: O=CCSSCc1[c]ccs1 + [H] (hydrogen atom); 486.2
C-H: O=CCSSCc1c[c]cs1 + [H] (hydrogen atom); 484.1
C-H: O=CCSSCc1cc[c]s1 + [H] (hydrogen atom); 492.9